Reaction thermochemistry, calculated (gas phase, 298.15 K, from a machine-learned potential, ±0.03 eV)

reaction: type, ΔH (eV), ΔG (eV)
C=C(C)c1ncc(Cl)cn1 + Cl (hydrogen chloride) → C=C(C)c1ncccn1 + ClCl (chlorine): reverse of the chlorination of the aromatic ring, 1.199, 1.181
CC(C)(O)c1ncccn1 → C=C(C)c1ncccn1 + O (water): reverse of the addition of water to the C=C bond, 0.553, 0.050
CC(Br)(CBr)c1ncccn1 → C=C(C)c1ncccn1 + BrBr (bromine): reverse of the addition of bromine to the C=C bond, 1.137, 0.628
CC(C)(Cl)c1ncccn1 → C=C(C)c1ncccn1 + Cl (hydrogen chloride): reverse of the addition of hydrogen chloride to the C=C bond, 0.566, 0.088
CC(C)(Br)c1ncccn1 → C=C(C)c1ncccn1 + Br (hydrogen bromide): reverse of the addition of hydrogen bromide to the C=C bond, 0.664, 0.183
C=C(C)c1ncc([N+](=O)[O-])cn1 + O (water) → C=C(C)c1ncccn1 + O[N+](=O)[O-] (nitric acid): reverse of the nitration of the aromatic ring with nitric acid, 1.162, 1.109
CC(CO)c1ncccn1 → C=C(C)c1ncccn1 + O (water): reverse of the addition of water to the C=C bond, 0.324, -0.179
C=C(C)c1nccc(Cl)n1 + Cl (hydrogen chloride) → C=C(C)c1ncccn1 + ClCl (chlorine): reverse of the chlorination of the aromatic ring, 1.351, 1.328
COC(=O)c1nccc(CC(Br)CBr)n1 → C=CCc1ccnc(C(=O)OC)n1 + BrBr (bromine): reverse of the addition of bromine to the C=C bond, 1.332, 0.802
COC(=O)c1nccc(CCCCl)n1 → C=CCc1ccnc(C(=O)OC)n1 + Cl (hydrogen chloride): reverse of the addition of hydrogen chloride to the C=C bond, 0.730, 0.244
C=CCc1cc(Cl)nc(C(=O)OC)n1 + Cl (hydrogen chloride) → C=CCc1ccnc(C(=O)OC)n1 + ClCl (chlorine): reverse of the chlorination of the aromatic ring, 1.332, 1.309
C=CCc1ccnc(C(=O)O)n1 + CO (methanol) → C=CCc1ccnc(C(=O)OC)n1 + O (water): reverse of the hydrolysis of the C(=O)-O bond, -0.110, -0.063
CCCc1ccnc(C(=O)OC)n1 → C=CCc1ccnc(C(=O)OC)n1 + [H][H] (hydrogen): reverse of the hydrogenation of the C=C bond, 1.347, 0.965
COC(=O)c1nccc(CC(C)Br)n1 → C=CCc1ccnc(C(=O)OC)n1 + Br (hydrogen bromide): reverse of the addition of hydrogen bromide to the C=C bond, 0.908, 0.416
C=CCc1ccnc(C)n1 + COC=O (methyl formate) → C=CCc1ccnc(C(=O)OC)n1 + C (methane): reverse of the exchange of groups with methane, -0.019, 0.108
C=CCc1cc([N+](=O)[O-])nc(C(=O)OC)n1 + O (water) → C=CCc1ccnc(C(=O)OC)n1 + O[N+](=O)[O-] (nitric acid): reverse of the nitration of the aromatic ring with nitric acid, 1.141, 1.082